**Bond lengths and angles (calculated, gas phase, atoms numbered as in the SMILES, hydrogens last)**

CCN1COC[C@H](S[C@H](C[C@@H](O)c2ccccc2)OCCNC)C1:

| bond | length (Å) |
| --- | --- |
| C1-C2 | 1.518 |
| C2-N3 | 1.464 |
| N3-C4 | 1.437 |
| C4-O5 | 1.423 |
| O5-C6 | 1.417 |
| C6-C7 | 1.525 |
| C7-S8 | 1.811 |
| S8-C9 | 1.832 |
| C9-C10 | 1.517 |
| C10-C11 | 1.533 |
| C11-O12 | 1.414 |
| C11-C13 | 1.508 |
| C13:C14 | 1.391 |
| C14:C15 | 1.392 |
| C15:C16 | 1.390 |
| C16:C17 | 1.392 |
| C17:C18 | 1.389 |
| C9-O19 | 1.416 |
| O19-C20 | 1.424 |
| C20-C21 | 1.519 |
| C21-N22 | 1.461 |
| N22-C23 | 1.457 |
| C7-C24 | 1.531 |
| C24-N3 | 1.461 |
| C18:C13 | 1.395 |

| angle | value (degrees) |
| --- | --- |
| C1-C2-N3 | 112.1 |
| C2-N3-C4 | 113.5 |
| C2-N3-C24 | 112.7 |
| C4-N3-C24 | 109.1 |
| N3-C4-O5 | 113.8 |
| C4-O5-C6 | 109.9 |
| O5-C6-C7 | 110.8 |
| C6-C7-S8 | 111.7 |
| C6-C7-C24 | 108.5 |
| S8-C7-C24 | 108.8 |
| C7-S8-C9 | 100.1 |
| S8-C9-C10 | 112.1 |
| S8-C9-O19 | 110.6 |
| C10-C9-O19 | 107.1 |

CCN1CS[C@H]2C[C@@](F)(N(CS)c3ccnnc3)C[C@H]21:

| bond | length (Å) |
| --- | --- |
| C1-C2 | 1.517 |
| C2-N3 | 1.468 |
| N3-C4 | 1.440 |
| C4-S5 | 1.847 |
| S5-C6 | 1.811 |
| C6-C7 | 1.539 |
| C7-C8 | 1.524 |
| C8-F9 | 1.435 |
| C8-N10 | 1.418 |
| N10-C11 | 1.449 |
| C11-S12 | 1.828 |
| N10-C13 | 1.415 |
| C13:C14 | 1.380 |
| C14:C15 | 1.394 |
| C15:N16 | 1.329 |
| N16:N17 | 1.335 |
| N17:C18 | 1.326 |
| C8-C19 | 1.517 |
| C19-C20 | 1.529 |
| C20-N3 | 1.454 |
| C20-C6 | 1.575 |
| C18:C13 | 1.400 |

| angle | value (degrees) |
| --- | --- |
| C1-C2-N3 | 111.9 |
| C2-N3-C4 | 112.7 |
| C2-N3-C20 | 112.7 |
| C4-N3-C20 | 106.8 |
| N3-C4-S5 | 107.2 |
| C4-S5-C6 | 90.2 |
| S5-C6-C7 | 114.7 |
| S5-C6-C20 | 106.3 |
| C7-C6-C20 | 106.1 |
| C6-C7-C8 | 104.8 |
| C7-C8-F9 | 105.5 |
| C7-C8-N10 | 114.6 |
| C7-C8-C19 | 103.8 |
| F9-C8-N10 | 111.2 |